# Isomers, computed (gas phase, 298.15 K)

## C8H11NO3 (±0.9 kJ/mol)

isomer,relative enthalpy (kJ/mol)
C=C[C@H](O/C=C\C1CC1)[N+](=O)[O-],0
C=C[C@H](O/C=C/C1CC1)[N+](=O)[O-],2

## C6H11NO3 (±0.8 kJ/mol)

isomer,relative enthalpy (kJ/mol)
C/N=C(\CCOC)C(=O)O,0
C/N=C(/CCOC)C(=O)O,17

## C10H20N2 (±0.9 kJ/mol)

isomer,relative enthalpy (kJ/mol)
C[C@H]1C[C@H]2CNCCCC[C@@H]2N1,0
C[C@H]1C[C@@H]2CNCCCC[C@@H]2N1,13
C[C@H]1C[C@@H]2CNCCCC[C@H]2N1,4
C[C@H]1C[C@H]2CNCCCC[C@H]2N1,11

## C6H15NOSi (±1.7 kJ/mol)

isomer,relative enthalpy (kJ/mol)
CNC(=O)C[Si](C)(C)C,0
CC(=N)OC[Si](C)(C)C,85
CC(=O)C[C@H](CN)C[SiH3],182
CC(=O)C[SiH2]CN(C)C,202

## C19H34N2OS (±1.4 kJ/mol)

isomer,relative enthalpy (kJ/mol)
CC[C@H]1CSCC[C@@H]1C(=O)CN1CCC[C@H]2CCCC[C@@H]2NC1,2
CC[C@H]1CSCC[C@H]1C(=O)CN1CCC[C@@H]2CCCC[C@H]2NC1,4
CC[C@H]1CSCC[C@H]1C(=O)CN1CCC[C@H]2CCCC[C@H]2NC1,13
CC[C@H]1CSCC[C@H]1C(=O)CN1CCC[C@@H]2CCCC[C@@H]2NC1,0

## C8H15NS2 (±0.9 kJ/mol)

isomer,relative enthalpy (kJ/mol)
C1CSCC[C@H]2SCN[C@@H]2C1,13
C1CSCC[C@H]2SCN[C@H]2C1,0